**Torsional energies, computed (isolated molecules, the rest relaxed at each angle, atoms numbered as in the SMILES, hydrogens last, ±0.4 kJ/mol)**

CO[SiH2]P(C)C:

| C1-O2-Si3-P4 angle (degrees) | torsional energy (kJ/mol) |
| --- | --- |
| 0 | 13 |
| 60 | 3 |
| 120 | 4 |
| 180 | 0 |
| 240 | 4 |
| 300 | 3 |

Cc1ccc([C@H]2CC[C@@H](C)CC2)cc1:

| C4-C5-C6-C7 angle (degrees) | torsional energy (kJ/mol) |
| --- | --- |
| 0 | 6 |
| 60 | 4 |
| 120 | 0 |
| 180 | 6 |
| 240 | 4 |
| 300 | 0 |